Conformers of [SiH3][C@@H](Br)CC1CCC1 (calculated, isolated molecules, atoms numbered as in the SMILES, hydrogens last, ±0.4 kJ/mol):

conformer  shape                                 relative energy (kJ/mol)
1          Si1-C2-C4-C5 176°; C2-C4-C5-C6 -63°   0.00
2          Si1-C2-C4-C5 66°; C2-C4-C5-C6 168°    2.38
3          Si1-C2-C4-C5 175°; C2-C4-C5-C6 -171°  3.84
4          Si1-C2-C4-C5 -54°; C2-C4-C5-C6 -177°  4.19
5          Si1-C2-C4-C5 176°; C2-C4-C5-C6 -173°  4.21